**Cup cut from different solids and heated, 1.5 ps at each temperature, calculated**

cut from: silicon, diamond, silicon carbide, lithium fluoride, potassium bromide, zinc sulfide, germanium, zinc oxide, copper, magnesium oxide, table salt
atoms: H62Si60, C49H60, C26H66Si22, Li28F28, K28Br28, Zn20S20, Ge62H80, Zn19O19, Cu62, Mg31O31, Na27Cl27
300 K: holds its shape, holds its shape, holds its shape, holds its shape, bends but holds, bends but holds, holds its shape, bends but holds, loses its shape without heat, holds its shape, loses its shape without heat
700 K: holds its shape, holds its shape, holds its shape, holds its shape, bends but holds, bends but holds, holds its shape, bends but holds, loses its shape without heat, holds its shape, loses its shape without heat
1100 K: holds its shape, holds its shape, holds its shape, loses its order, rearranges, bends but holds, holds its shape, bends but holds, loses its shape without heat, bends but holds, loses its shape without heat
1600 K: holds its shape, holds its shape, holds its shape, loses its order, loses its order and draws into a ball, bends but holds, holds its shape, rearranges, loses its shape without heat, bends but holds, loses its shape without heat
2200 K: holds its shape, holds its shape, holds its shape, loses its order, loses its order, rearranges, breaks up, loses its order, loses its shape without heat, rearranges, loses its shape without heat